A distorted molecule: computed positions (Å), displacements from the relaxed shape (Å), forces (kcal/mol/Å, ±0.2) and work on the way back, half of force times distance (kcal/mol); atoms in the order of the SMILES, hydrogens last

## C#CCC1C=CNC=C1

C1: at (-0.735, -3.112, 1.709); moved by (-0.047, 0.033, 0.080); force (100.5, 161.1, -35.4); work (1.1)
C2: at (-0.053, -2.087, 1.462); moved by (-0.006, 0.066, 0.076); force (-86.0, -126.3, 22.1); work (3.1)
C3: at (0.582, -0.889, 1.127); moved by (-0.104, 0.036, 0.041); force (109.2, -13.6, -40.6); work (6.8)
C4: at (-0.257, 0.209, 0.692); moved by (-0.010, -0.018, 0.047); force (18.1, 57.8, -73.4); work (2.3)
C5: at (0.520, 1.503, 0.435); moved by (-0.023, 0.010, -0.018); force (15.4, 10.2, -19.1); work (0.0)
C6: at (0.777, 2.016, -0.824); moved by (-0.034, 0.022, -0.065); force (46.6, 51.4, 97.5); work (3.4)
N7: at (0.423, 1.440, -1.947); moved by (0.085, 0.032, -0.022); force (-80.6, -107.1, -4.9); work (5.1)
C8: at (-0.707, 0.428, -1.788); moved by (-0.050, -0.016, 0.013); force (90.6, 66.8, -5.1); work (2.8)
C9: at (-0.936, -0.079, -0.613); moved by (0.040, 0.031, 0.013); force (-78.8, -76.6, 30.5); work (2.6)
H10: at (-1.197, -3.963, 1.860); moved by (0.044, 0.061, 0.013); force (-45.5, -81.8, 17.0); work (3.4)
H11: at (1.408, -1.057, 0.281); moved by (-0.002, 0.055, -0.010); force (-39.3, 0.3, 34.3); work (0.1)
H12: at (1.219, -0.633, 1.953); moved by (-0.026, -0.020, -0.017); force (4.5, 13.9, 14.5); work (0.3)
H13: at (-0.951, 0.385, 1.421); moved by (0.020, 0.021, -0.033); force (-48.3, 11.7, 43.7); work (1.1)
H14: at (1.007, 1.989, 1.284); moved by (0.063, -0.010, -0.037); force (-7.9, -0.2, -6.9); work (0.1)
H15: at (1.412, 2.975, -0.896); moved by (0.001, 0.095, 0.000); force (-25.0, -38.2, 1.0); work (1.8)
H16: at (0.354, 1.905, -2.777); moved by (0.014, -0.060, -0.020); force (1.4, 38.8, -48.2); work (0.7)
H17: at (-1.148, 0.163, -2.688); moved by (0.003, -0.006, 0.033); force (-18.6, -10.7, -30.3); work (0.5)
H18: at (-1.794, -0.907, -0.608); moved by (-0.042, -0.045, -0.010); force (43.7, 42.5, 3.2); work (1.9)

Sum of the work: 37.0 kcal/mol. Energy above the relaxed shape: 38.3 kcal/mol